# Proton affinities, computed (isolated molecules, 298.15 K, from a machine-learned potential, ±0.03 eV)

## CC(=O)OC1CCN=N1

| ion formed | atom | proton affinity (eV) |
| --- | --- | --- |
| CC(=[OH+])OC1CCN=N1 | O | 8.782 |
| CC(=O)[OH+]C1CCN=N1 | O | 7.708 |

## COP(=O)(OC)OCc1ccc(C)cc1

| ion formed | atom | proton affinity (eV) |
| --- | --- | --- |
| COP(=[OH+])(OC)OCc1ccc(C)cc1 | O | 9.513 |
| COP(=O)(OCc1ccc(C)cc1)[OH+]C | O | 8.420 |
| COP(=O)(OC)[OH+]Cc1ccc(C)cc1 | O | 8.323 |

## CC(=O)c1nnc(CCC2Cc3cnoc3CCO2)[nH]1

| ion formed | atom | proton affinity (eV) |
| --- | --- | --- |
| CC(=O)c1n[nH+]c(CCC2Cc3cnoc3CCO2)[nH]1 | N | 9.948 |
| CC(=O)c1[nH]c(CCC2Cc3cnoc3CCO2)n[nH+]1 | N | 9.687 |
| CC(=O)c1nnc(CCC2Cc3c[nH+]oc3CCO2)[nH]1 | N | 9.224 |
| CC(=[OH+])c1nnc(CCC2Cc3cnoc3CCO2)[nH]1 | O | 8.937 |